## Conformers (computed, isolated molecules, atoms numbered as in the SMILES, hydrogens last, from a machine-learned potential, ±0.1 kcal/mol)

### C=C[C@@H]1CC[C@H](NC)C[C@@H]1C(F)(F)F

conformer: shape | ΔE (kcal/mol)
- 1: C1-C2-C3-C4 -115°; C5-C6-N7-C8 72°; C9-C10-C11-F12 -175°; C2 on C3 axial; N7 on C6 equatorial; C11 on C10 equatorial | 0.00
- 2: C1-C2-C3-C4 -5°; C5-C6-N7-C8 72°; C9-C10-C11-F12 69°; C2 on C3 axial; N7 on C6 equatorial; C11 on C10 equatorial | 0.94
- 3: C1-C2-C3-C4 -7°; C5-C6-N7-C8 173°; C9-C10-C11-F12 -172°; C2 on C3 axial; N7 on C6 equatorial; C11 on C10 equatorial | 1.16
- 4: C1-C2-C3-C4 -113°; C5-C6-N7-C8 -61°; C9-C10-C11-F12 66°; C2 on C3 axial; N7 on C6 equatorial; C11 on C10 equatorial | 1.90
- 5: C1-C2-C3-C4 -8°; C5-C6-N7-C8 -62°; C9-C10-C11-F12 69°; C2 on C3 axial; N7 on C6 equatorial; C11 on C10 equatorial | 2.61

### C=C[C@@H]1CC[C@H](NC)C[C@H]1C(F)(F)F

- 1: C1-C2-C3-C4 -8°; C5-C6-N7-C8 68°; C9-C10-C11-F12 -173°; C2 on C3 axial; N7 on C6 equatorial; C11 on C10 axial | 0.00
- 2: C1-C2-C3-C4 -8°; C5-C6-N7-C8 -67°; C9-C10-C11-F12 -174°; C2 on C3 axial; N7 on C6 equatorial; C11 on C10 axial | 1.39
- 3: C1-C2-C3-C4 -118°; C5-C6-N7-C8 65°; C9-C10-C11-F12 59° | 1.52
- 4: C1-C2-C3-C4 0°; C5-C6-N7-C8 159°; C9-C10-C11-F12 -61° | 1.83
- 5: C1-C2-C3-C4 115°; C5-C6-N7-C8 64°; C9-C10-C11-F12 -63° | 2.05

### C=C(C)CC(=N)OCP(C)C

- 1: C1-C2-C4-C5 -105°; C2-C4-C5-N6 26°; C4-C5-O7-C8 -177°; C5-O7-C8-P9 -178°; O7-C8-P9-C10 -50° | 0.00
- 2: C1-C2-C4-C5 125°; C2-C4-C5-N6 125°; C4-C5-O7-C8 177°; C5-O7-C8-P9 -172°; O7-C8-P9-C10 -51° | 0.49
- 3: C1-C2-C4-C5 119°; C2-C4-C5-N6 -78°; C4-C5-O7-C8 -176°; C5-O7-C8-P9 174°; O7-C8-P9-C10 50° | 0.79
- 4: C1-C2-C4-C5 -106°; C2-C4-C5-N6 23°; C4-C5-O7-C8 -177°; C5-O7-C8-P9 178°; O7-C8-P9-C10 174° | 1.13
- 5: C1-C2-C4-C5 -107°; C2-C4-C5-N6 25°; C4-C5-O7-C8 -178°; C5-O7-C8-P9 179°; O7-C8-P9-C10 173° | 1.15